Calculated proton affinities (gas phase, 298.15 K, ±0.5 kcal/mol)

c1ccc2[nH]ncc2c1:

| ion formed | atom | proton affinity (kcal/mol) |
| --- | --- | --- |
| c1ccc2[nH][nH+]cc2c1 | N | 215.5 |

COC(=O)CC(=O)ON=C[N+](=O)[O-]:

| ion formed | atom | proton affinity (kcal/mol) |
| --- | --- | --- |
| COC(=[OH+])CC(=O)ON=C[N+](=O)[O-] | O | 199.6 |
| COC(=O)CC(=O)O[NH+]=C[N+](=O)[O-] | N | 188.4 |

C=CC(CC(C=C)[Si](C)(C)C)C(=O)O:

| ion formed | atom | proton affinity (kcal/mol) |
| --- | --- | --- |
| C=CC(CC(C=C)[Si](C)(C)C)C(O)=[OH+] | O | 203.8 |

Nc1ccc(CCOO)cc1:

| ion formed | atom | proton affinity (kcal/mol) |
| --- | --- | --- |
| [NH3+]c1ccc(CCOO)cc1 | N | 214.6 |
| Nc1ccc(CC[OH+]O)cc1 | O | 194.0 |
| Nc1ccc(CCO[OH2+])cc1 | O | 191.6 |

C#CN1CCC(OC(C)=O)C1:

| ion formed | atom | proton affinity (kcal/mol) |
| --- | --- | --- |
| C#C[NH+]1CCC(OC(C)=O)C1 | N | 218.2 |
| C#CN1CCC([OH+]C(C)=O)C1 | O | 184.2 |

OC1NCCCC1Br:

| ion formed | atom | proton affinity (kcal/mol) |
| --- | --- | --- |
| OC1[NH2+]CCCC1Br | N | 223.6 |